Electron affinities of radicals (computed, isolated molecules, 298.15 K, machine-learned potential, ±2 kJ/mol):

{"radical": "[CH2]C(=O)Nc1cnc([N+](=O)[O-])nc1", "anion": "[CH2-]C(=O)Nc1cnc([N+](=O)[O-])nc1", "electron_affinity_kj_per_mol": 267.9}
{"radical": "CC(=O)[N]c1cnc([N+](=O)[O-])nc1", "anion": "CC(=O)[N-]c1cnc([N+](=O)[O-])nc1", "electron_affinity_kj_per_mol": 368.6}
{"radical": "COC[N]c1cccc(S)c1", "anion": "COC[N-]c1cccc(S)c1", "electron_affinity_kj_per_mol": 202.2}
{"radical": "COCNc1cccc([S])c1", "anion": "COCNc1cccc([S-])c1", "electron_affinity_kj_per_mol": 229.0}